Computed positions (Å), a relaxed molecule. Atoms in no particular order

23
C7H14O2
H -0.09 0.08 -2.00
O 2.00 0.71 1.69
H 2.92 0.43 1.59
C 1.42 -1.31 0.56
O 1.85 0.68 -0.61
H 2.00 -3.10 -0.37
H -1.14 -1.04 -0.06
H -0.16 1.74 0.73
H -1.85 0.05 -2.19
H -1.04 1.53 -1.70
C 1.92 -2.02 -0.44
H -3.37 0.04 -0.26
H 1.75 1.63 -0.60
H 1.07 -1.79 1.47
H -0.40 0.40 1.83
H -2.76 0.17 1.39
C -0.15 0.64 0.79
H 2.27 -1.54 -1.34
C -2.59 0.48 0.36
C 1.29 0.19 0.58
C -1.03 0.44 -1.59
H -2.69 1.56 0.31
C -1.21 0.05 -0.13

Bonds of each atom but hydrogen, with their lengths:
O2: H3 0.97, C20 1.42
C4: C11 1.32, H14 1.09, C20 1.51
O5: H13 0.96, C20 1.40
C11: C4 1.32, H6 1.09, H18 1.08
C17: H8 1.10, H15 1.10, C20 1.52, C23 1.52
C19: H12 1.09, H16 1.09, H22 1.09, C23 1.53
C20: O2 1.42, C4 1.51, O5 1.40, C17 1.52
C21: H1 1.09, H9 1.09, H10 1.10, C23 1.52
C23: H7 1.09, C17 1.52, C19 1.53, C21 1.52

Double bond: C4=C11

SMILES: C=CC(O)(O)CC(C)C

Atoms in the order of the SMILES: C11, C4, C20, O2, O5, C17, C23, C21, C19